Computed bond lengths and angles (isolated molecules, atoms numbered as in the SMILES, hydrogens last)

**c1cnc2c(c1)C[C@@H]2O[C@@H]1CC[C@H]2OCSC[C@@H]2C1**

| bond | length (Å) |
| --- | --- |
| C1:C2 | 1.398 |
| C2:N3 | 1.345 |
| N3:C4 | 1.321 |
| C4:C5 | 1.387 |
| C5:C6 | 1.381 |
| C5-C7 | 1.518 |
| C7-C8 | 1.585 |
| C8-O9 | 1.397 |
| O9-C10 | 1.423 |
| C10-C11 | 1.516 |
| C11-C12 | 1.524 |
| C12-C13 | 1.515 |
| C13-O14 | 1.421 |
| O14-C15 | 1.401 |
| C15-S16 | 1.808 |
| S16-C17 | 1.808 |
| C17-C18 | 1.523 |
| C18-C19 | 1.528 |
| C6:C1 | 1.398 |
| C19-C10 | 1.523 |
| C8-C4 | 1.513 |
| C18-C13 | 1.528 |
| C1-H20 | 1.081 |
| C2-H21 | 1.082 |
| C6-H22 | 1.081 |
| C7-H23 | 1.089 |
| C7-H24 | 1.089 |
| C8-H25 | 1.094 |
| C10-H26 | 1.099 |
| C11-H27 | 1.090 |
| C11-H28 | 1.093 |
| C12-H29 | 1.093 |
| C12-H30 | 1.089 |
| C13-H31 | 1.102 |
| C15-H32 | 1.086 |
| C15-H33 | 1.095 |
| C17-H34 | 1.090 |
| C17-H35 | 1.093 |
| C18-H36 | 1.095 |
| C19-H37 | 1.094 |
| C19-H38 | 1.092 |

| angle | value (degrees) |
| --- | --- |
| C2-C1-C6 | 121.1 |
| C1-C2-N3 | 124.9 |
| C2-N3-C4 | 112.1 |
| N3-C4-C5 | 128.0 |
| N3-C4-C8 | 138.0 |
| C5-C4-C8 | 93.9 |
| C4-C5-C6 | 119.8 |
| C4-C5-C7 | 93.5 |
| C6-C5-C7 | 146.7 |
| C5-C6-C1 | 114.1 |
| C5-C7-C8 | 86.2 |
| C7-C8-O9 | 116.5 |
| C7-C8-C4 | 86.2 |
| O9-C8-C4 | 114.6 |

**c1cnc2c(c1)CC[C@@H](C[C@@H]1CC[C@@H]3SCCC[C@@H]13)C2**

| bond | length (Å) |
| --- | --- |
| C1:C2 | 1.390 |
| C2:N3 | 1.332 |
| N3:C4 | 1.341 |
| C4:C5 | 1.399 |
| C5:C6 | 1.393 |
| C5-C7 | 1.508 |
| C7-C8 | 1.523 |
| C8-C9 | 1.525 |
| C9-C10 | 1.526 |
| C10-C11 | 1.521 |
| C11-C12 | 1.546 |
| C12-C13 | 1.550 |
| C13-C14 | 1.527 |
| C14-S15 | 1.801 |
| S15-C16 | 1.812 |
| C16-C17 | 1.524 |
| C17-C18 | 1.529 |
| C18-C19 | 1.518 |
| C9-C20 | 1.524 |
| C6:C1 | 1.385 |
| C19-C11 | 1.530 |
| C20-C4 | 1.505 |
| C19-C14 | 1.523 |
| C1-H21 | 1.080 |
| C2-H22 | 1.083 |
| C6-H23 | 1.083 |
| C7-H24 | 1.091 |
| C7-H25 | 1.094 |
| C8-H26 | 1.095 |
| C8-H27 | 1.091 |
| C9-H28 | 1.096 |
| C10-H29 | 1.095 |
| C10-H30 | 1.096 |
| C11-H31 | 1.095 |
| C12-H32 | 1.091 |
| C12-H33 | 1.089 |
| C13-H34 | 1.088 |
| C13-H35 | 1.091 |
| C14-H36 | 1.096 |
| C16-H37 | 1.089 |
| C16-H38 | 1.092 |
| C17-H39 | 1.092 |
| C17-H40 | 1.093 |
| C18-H41 | 1.092 |
| C18-H42 | 1.096 |
| C19-H43 | 1.098 |
| C20-H44 | 1.090 |
| C20-H45 | 1.096 |

| angle | value (degrees) |
| --- | --- |
| C2-C1-C6 | 118.0 |
| C1-C2-N3 | 123.4 |
| C2-N3-C4 | 118.2 |
| N3-C4-C5 | 122.9 |
| N3-C4-C20 | 115.7 |
| C5-C4-C20 | 121.3 |
| C4-C5-C6 | 117.7 |
| C4-C5-C7 | 121.4 |
| C6-C5-C7 | 120.9 |
| C5-C6-C1 | 119.8 |
| C5-C7-C8 | 112.8 |
| C7-C8-C9 | 110.5 |
| C8-C9-C10 | 113.2 |
| C8-C9-C20 | 108.9 |

**c1cnc2c(c1)CC[C@@H]1NCC[C@@H]1C2**

| bond | length (Å) |
| --- | --- |
| C1:C2 | 1.386 |
| C2:N3 | 1.336 |
| N3:C4 | 1.337 |
| C4:C5 | 1.403 |
| C5:C6 | 1.389 |
| C5-C7 | 1.502 |
| C7-C8 | 1.532 |
| C8-C9 | 1.522 |
| C9-N10 | 1.468 |
| N10-C11 | 1.477 |
| C11-C12 | 1.546 |
| C12-C13 | 1.532 |
| C13-C14 | 1.532 |
| C6:C1 | 1.389 |
| C13-C9 | 1.541 |
| C14-C4 | 1.501 |
| C1-H15 | 1.080 |
| C2-H16 | 1.082 |
| C6-H17 | 1.083 |
| C7-H18 | 1.091 |
| C7-H19 | 1.094 |
| C8-H20 | 1.092 |
| C8-H21 | 1.092 |
| C9-H22 | 1.096 |
| N10-H23 | 1.011 |
| C11-H24 | 1.089 |
| C11-H25 | 1.090 |
| C12-H26 | 1.090 |
| C12-H27 | 1.089 |
| C13-H28 | 1.092 |
| C14-H29 | 1.089 |
| C14-H30 | 1.095 |

| angle | value (degrees) |
| --- | --- |
| C2-C1-C6 | 118.1 |
| C1-C2-N3 | 123.4 |
| C2-N3-C4 | 118.2 |
| N3-C4-C5 | 122.9 |
| N3-C4-C14 | 116.3 |
| C5-C4-C14 | 120.8 |
| C4-C5-C6 | 117.8 |
| C4-C5-C7 | 120.9 |
| C6-C5-C7 | 121.3 |
| C5-C6-C1 | 119.7 |
| C5-C7-C8 | 112.9 |
| C7-C8-C9 | 116.6 |
| C8-C9-N10 | 111.7 |
| C8-C9-C13 | 119.9 |

**c1cnc2c(c1)CCC[C@@H](/N=N/c1ccc3cnccc3c1)C2**

| bond | length (Å) |
| --- | --- |
| C1:C2 | 1.386 |
| C2:N3 | 1.336 |
| N3:C4 | 1.337 |
| C4:C5 | 1.403 |
| C5:C6 | 1.390 |
| C5-C7 | 1.503 |
| C7-C8 | 1.532 |
| C8-C9 | 1.524 |
| C9-C10 | 1.525 |
| C10-N11 | 1.467 |
| N11=N12 | 1.244 |
| N12-C13 | 1.430 |
| C13:C14 | 1.419 |
| C14:C15 | 1.367 |
| C15:C16 | 1.419 |
| C16:C17 | 1.416 |
| C17:N18 | 1.314 |
| N18:C19 | 1.360 |
| C19:C20 | 1.370 |
| C20:C21 | 1.413 |
| C21:C22 | 1.415 |
| C10-C23 | 1.532 |
| C6:C1 | 1.389 |
| C22:C13 | 1.371 |
| C23-C4 | 1.503 |
| C21:C16 | 1.412 |
| C1-H24 | 1.080 |
| C2-H25 | 1.082 |
| C6-H26 | 1.083 |
| C7-H27 | 1.094 |
| C7-H28 | 1.090 |
| C8-H29 | 1.093 |
| C8-H30 | 1.091 |
| C9-H31 | 1.094 |
| C9-H32 | 1.092 |
| C10-H33 | 1.094 |
| C14-H34 | 1.079 |
| C15-H35 | 1.082 |
| C17-H36 | 1.085 |
| C19-H37 | 1.081 |
| C20-H38 | 1.081 |
| C22-H39 | 1.082 |
| C23-H40 | 1.088 |
| C23-H41 | 1.093 |

| angle | value (degrees) |
| --- | --- |
| C2-C1-C6 | 118.1 |
| C1-C2-N3 | 123.3 |
| C2-N3-C4 | 118.3 |
| N3-C4-C5 | 122.9 |
| N3-C4-C23 | 115.8 |
| C5-C4-C23 | 121.3 |
| C4-C5-C6 | 117.6 |
| C4-C5-C7 | 121.5 |
| C6-C5-C7 | 120.9 |
| C5-C6-C1 | 119.8 |
| C5-C7-C8 | 113.6 |
| C7-C8-C9 | 114.6 |
| C8-C9-C10 | 115.5 |
| C9-C10-N11 | 106.2 |

**c1cnc2c(c1)CCCCNC2**

| bond | length (Å) |
| --- | --- |
| C1:C2 | 1.388 |
| C2:N3 | 1.333 |
| N3:C4 | 1.339 |
| C4:C5 | 1.402 |
| C5:C6 | 1.392 |
| C5-C7 | 1.502 |
| C7-C8 | 1.533 |
| C8-C9 | 1.526 |
| C9-C10 | 1.535 |
| C10-N11 | 1.460 |
| N11-C12 | 1.462 |
| C6:C1 | 1.386 |
| C12-C4 | 1.510 |
| C1-H13 | 1.080 |
| C2-H14 | 1.082 |
| C6-H15 | 1.083 |
| C7-H16 | 1.089 |
| C7-H17 | 1.091 |
| C8-H18 | 1.092 |
| C8-H19 | 1.093 |
| C9-H20 | 1.091 |
| C9-H21 | 1.091 |
| C10-H22 | 1.102 |
| C10-H23 | 1.089 |
| N11-H24 | 1.010 |
| C12-H25 | 1.099 |
| C12-H26 | 1.087 |

| angle | value (degrees) |
| --- | --- |
| C2-C1-C6 | 118.0 |
| C1-C2-N3 | 123.3 |
| C2-N3-C4 | 118.4 |
| N3-C4-C5 | 122.7 |
| N3-C4-C12 | 114.7 |
| C5-C4-C12 | 122.5 |
| C4-C5-C6 | 117.6 |
| C4-C5-C7 | 122.2 |
| C6-C5-C7 | 120.2 |
| C5-C6-C1 | 119.9 |
| C5-C7-C8 | 112.7 |
| C7-C8-C9 | 114.6 |
| C8-C9-C10 | 115.2 |
| C9-C10-N11 | 113.0 |